**Isomers (computed, gas phase, 298.15 K)**

C6H9ClO2 (±0.8 kJ/mol)

isomer                     relative enthalpy (kJ/mol)
O=C(O)C[C@@H]1CC[C@H]1Cl   0
O=C(O)C[C@@H]1CC[C@@H]1Cl  3

C8H9Cl (±1.7 kJ/mol)

isomer                 relative enthalpy (kJ/mol)
CCc1ccccc1Cl           0
Cc1cccc(CCl)c1         1
CCc1ccc(Cl)cc1         2
ClCCc1ccccc1           5
CC#C[C@@H]1C=C(CCl)C1  309